# Deprotonation enthalpies, calculated (gas phase, 298.15 K, from a machine-learned potential, ±0.5 kcal/mol)

## CC(CC=O)C(F)(F)F

| ion formed | atom | deprotonation enthalpy (kcal/mol) |
| --- | --- | --- |
| CC([CH-]C=O)C(F)(F)F | C | 354.1 |

## CC(CC=O)C(N)=O

| ion formed | atom | deprotonation enthalpy (kcal/mol) |
| --- | --- | --- |
| CC([CH-]C=O)C(N)=O | C | 346.8 |
| CC(CC=O)C([NH-])=O | N | 353.9 |
| C[C-](CC=O)C(N)=O | C | 366.0 |